Bonds broken and formed, calculated (isolated molecules, 298.15 K, bond dissociation enthalpies in kJ/mol, machine-learned potential, ±2 kJ/mol)

CCCOC(=O)CCN + hydrogen sulfide, S -> CCS + COC(=O)CCN; broken C-C in CCCOC(=O)CCN 373, S-H in hydrogen sulfide, S 380; formed C-S in CCS 311, C-H in COC(=O)CCN 416; ΔH 753 - 727 = 26 kJ/mol

CCCOC(=O)CO + hydrogen peroxide, OO -> 1-propanol, CCCO + O=C(CO)OO; broken C-O in CCCOC(=O)CO 390, O-O in hydrogen peroxide, OO 210; formed C-O in 1-propanol, CCCO 393, O-O in O=C(CO)OO 196; ΔH 600 - 589 = 11 kJ/mol